# Computed conformers (isolated molecules, atoms numbered as in the SMILES, hydrogens last, ±0.1 kcal/mol)

## CC(=O)Nc1oc(C(F)(F)F)cc1S(C)(=O)=O

conformer	shape	ΔE (kcal/mol)
1	C1-C2-N4-C5 179°; C2-N4-C5-O6 26°; O6-C7-C8-F9 179°; C12-C13-S14-C15 -82°; hydrogen bond N4-H···O16 2.03 Å	0.00
2	C1-C2-N4-C5 165°; C2-N4-C5-O6 128°; O6-C7-C8-F9 -180°; C12-C13-S14-C15 -88°	0.10
3	C1-C2-N4-C5 0°; C2-N4-C5-O6 6°; O6-C7-C8-F9 -60°; C12-C13-S14-C15 -80°; hydrogen bond N4-H···O17 2.05 Å	0.19

## CC(=O)Nc1oc(C(N)=O)cc1F

conformer	shape	ΔE (kcal/mol)
1	C1-C2-N4-C5 177°; C2-N4-C5-O6 80°; O6-C7-C8-N9 -3°; C7-C8-N9-H18 -9°	0.00
2	C1-C2-N4-C5 178°; C2-N4-C5-O6 2°; O6-C7-C8-N9 0°; C7-C8-N9-H18 180°	1.62
3	C1-C2-N4-C5 1°; C2-N4-C5-O6 0°; O6-C7-C8-N9 0°; C7-C8-N9-H18 -178°	2.36
4	C1-C2-N4-C5 0°; C2-N4-C5-O6 180°; O6-C7-C8-N9 0°; C7-C8-N9-H18 1°	3.69
5	C1-C2-N4-C5 -1°; C2-N4-C5-O6 1°; O6-C7-C8-N9 -180°; C7-C8-N9-H18 -180°	4.35

## CC(=O)Nc1oc(C)cc1CN

conformer	shape	ΔE (kcal/mol)
1	C1-C2-N4-C5 -177°; C2-N4-C5-O6 119°; C9-C10-C11-N12 -76°; C10-C11-N12-H23 58°; hydrogen bond N12-H···O3 2.26 Å	0.00
2	C1-C2-N4-C5 -9°; C2-N4-C5-O6 54°; C9-C10-C11-N12 130°; C10-C11-N12-H23 -68°	0.59
3	C1-C2-N4-C5 -6°; C2-N4-C5-O6 -93°; C9-C10-C11-N12 -50°; C10-C11-N12-H23 -64°	0.82
4	C1-C2-N4-C5 -175°; C2-N4-C5-O6 -53°; C9-C10-C11-N12 -132°; C10-C11-N12-H23 66°; hydrogen bond N4-H···N12 2.28 Å	1.48
5	C1-C2-N4-C5 -177°; C2-N4-C5-O6 123°; C9-C10-C11-N12 37°; C10-C11-N12-H23 -176°	1.69

## CC(=O)Nc1oc(Cc2ccccc2)cc1Cl

conformer	shape	ΔE (kcal/mol)
1	C1-C2-N4-C5 -1°; C2-N4-C5-O6 -98°; O6-C7-C8-C9 178°; C7-C8-C9-C10 -87°	0.00
2	C1-C2-N4-C5 3°; C2-N4-C5-O6 75°; O6-C7-C8-C9 -63°; C7-C8-C9-C10 -72°	0.28
3	C1-C2-N4-C5 3°; C2-N4-C5-O6 75°; O6-C7-C8-C9 -64°; C7-C8-C9-C10 -64°	0.30
4	C1-C2-N4-C5 5°; C2-N4-C5-O6 75°; O6-C7-C8-C9 -62°; C7-C8-C9-C10 126°	0.30

## CC(=O)Nc1oc(O)cc1N(C)C

conformer	shape	ΔE (kcal/mol)
1	C1-C2-N4-C5 0°; C2-N4-C5-O6 -100°; O6-C7-O8-H18 5°; C9-C10-N11-C12 -11°	0.00
2	C1-C2-N4-C5 178°; C2-N4-C5-O6 -98°; O6-C7-O8-H18 12°; C9-C10-N11-C12 -175°	2.09
3	C1-C2-N4-C5 -175°; C2-N4-C5-O6 103°; O6-C7-O8-H18 179°; C9-C10-N11-C12 -59°	2.95

## CC(=O)Nc1oc(S(C)(=O)=O)cc1F

conformer	shape	ΔE (kcal/mol)
1	C1-C2-N4-C5 4°; C2-N4-C5-O6 73°; O6-C7-S8-C9 68°	0.00
2	C1-C2-N4-C5 -178°; C2-N4-C5-O6 78°; O6-C7-S8-C9 -68°	0.19
3	C1-C2-N4-C5 179°; C2-N4-C5-O6 -80°; O6-C7-S8-C9 69°	0.19